Bond dissociation enthalpies, calculated (gas phase, 298.15 K, from a machine-learned potential, ±0.02 eV)

c1csc(C2CSCS2)c1

bond  radicals formed            bond dissociation enthalpy (eV)
C-H   c1csc([C]2CSCS2)c1 + [H]   3.449
C-H   [CH]1SCC(c2cccs2)S1 + [H]  3.766
C-H   [CH]1SCSC1c1cccs1 + [H]    3.958
C-C   [c]1cccs1 + [CH]1CSCS1     4.304
C-H   [c]1ccsc1C1CSCS1 + [H]     5.001
C-H   [c]1csc(C2CSCS2)c1 + [H]   5.003
C-H   [c]1ccc(C2CSCS2)s1 + [H]   5.096

C#CC1NC1CN

bond  radicals formed        bond dissociation enthalpy (eV)
C-N   C#CC1NC1[CH2] + [NH2]  3.643
C-H   C#CC1NC1[CH]N + [H]    3.909
C-C   C#CC1[CH]N1 + [CH2]N   3.914
N-H   C#CC1[N]C1CN + [H]     4.199
C-H   C#C[C]1NC1CN + [H]     4.205
N-H   C#CC1NC1C[NH] + [H]    4.371
C-H   C#CC1N[C]1CN + [H]     4.499
C-C   [C]#C + NCC1[CH]N1     5.669
C-H   [C]#CC1NC1CN + [H]     5.682

C#CC1NC1N(C)C

bond  radicals formed          bond dissociation enthalpy (eV)
C-N   C#CC1NC1[N]C + [CH3]     3.326
C-N   C#CC1[CH]N1 + C[N]C      3.834
C-H   C#CC1NC1N([CH2])C + [H]  4.033
C-H   C#C[C]1NC1N(C)C + [H]    4.179
N-H   C#CC1[N]C1N(C)C + [H]    4.237
C-H   C#CC1N[C]1N(C)C + [H]    4.276
C-H   [C]#CC1NC1N(C)C + [H]    5.537
C-C   [C]#C + CN(C)C1[CH]N1    5.674

C#CCC1NC1C(=C)C

bond  radicals formed            bond dissociation enthalpy (eV)
C-C   C#C[CH2] + C=C(C)C1[CH]N1  3.733
C-H   C#C[CH]C1NC1C(=C)C + [H]   3.739
C-H   C#CCC1NC1C([CH2])=C + [H]  3.860
C-H   C#CCC1N[C]1C(=C)C + [H]    4.142
N-H   C#CCC1[N]C1C(=C)C + [H]    4.164
C-C   C#CCC1NC1[C]=C + [CH3]     4.324
C-H   C#CC[C]1NC1C(=C)C + [H]    4.519
C-C   C#CCC1[CH]N1 + C=[C]C      4.596
C-H   [CH]=C(C)C1NC1CC#C + [H]   4.891
C-C   [C]#C + [CH2]C1NC1C(=C)C   5.351
C-H   [C]#CCC1NC1C(=C)C + [H]    5.774